## Calculated enthalpies of isomers (gas phase, 298.15 K, machine-learned potential, ±0.013 eV)

### C17H27ClN4O

| isomer | enthalpy above the lowest of these (eV) |
| --- | --- |
| CC(C)(C)N1C[C@@H](CNc2cc(Cl)c(O)cn2)C[C@@H]2NCC[C@@H]21 | 0.000 |
| CC(C)(C)N1C[C@@H](CNc2cc(Cl)c(O)cn2)C[C@H]2NCC[C@H]21 | 0.021 |
| CC(C)(C)N1C[C@@H](CNc2cc(Cl)c(O)cn2)C[C@H]2NCC[C@@H]21 | 0.038 |
| CC(C)(C)N1C[C@@H](CNc2cc(Cl)c(O)cn2)C[C@@H]2NCC[C@H]21 | 0.060 |

### C4H11FOSi

| isomer | enthalpy above the lowest of these (eV) |
| --- | --- |
| CC(C)CO[SiH2]F | 0.000 |
| CC[SiH2]OCCF | 2.184 |
| COC[C@@H](F)C[SiH3] | 3.744 |
| COCC[SiH2]CF | 3.824 |

### C19H30N2O

| isomer | enthalpy above the lowest of these (eV) |
| --- | --- |
| CN(c1ccccc1)[C@@H]1OCNCC[C@H]1CCCC1CCC1 | 0.000 |
| CN(c1ccccc1)[C@@H]1OCNCC[C@@H]1CCCC1CCC1 | 0.258 |

### C8H11F3O

| isomer | enthalpy above the lowest of these (eV) |
| --- | --- |
| CO[C@@H]1CCC=C[C@H]1C(F)(F)F | 0.000 |
| CO[C@@H]1CCC=C[C@@H]1C(F)(F)F | 0.052 |

### C7H10O3S

| isomer | enthalpy above the lowest of these (eV) |
| --- | --- |
| C#C[C@@H]1CO[C@@H](S(C)(=O)=O)C1 | 0.000 |
| C#C[C@@H]1CO[C@H](S(C)(=O)=O)C1 | 0.012 |

### C16H17NO2

| isomer | enthalpy above the lowest of these (eV) |
| --- | --- |
| CO/C(=C(\C)c1ccccc1NO)c1ccccc1 | 0.000 |
| CO/C(=C(/C)c1ccccc1NO)c1ccccc1 | 0.023 |